Bonds broken and formed (computed, gas phase, 298.15 K, bond dissociation enthalpies in kJ/mol, ±2 kJ/mol)

C#Cc1cocn1 + hydrogen fluoride, F -> fluoroacetylene, C#CF + c1cocn1
Broken: C-C in C#Cc1cocn1 606, F-H in hydrogen fluoride, F 570
Formed: C-F in fluoroacetylene, C#CF 542, C-H in c1cocn1 499
ΔH = 1176 - 1041 = 135 kJ/mol

C#Cc1nc(C#N)co1 + ammonia, N -> aminoacetylene, C#CN + N#Cc1cocn1
Broken: C-C in C#Cc1nc(C#N)co1 603, N-H in ammonia, N 449
Formed: C-N in aminoacetylene, C#CN 505, C-H in N#Cc1cocn1 503
ΔH = 1052 - 1008 = 44 kJ/mol

C#Cc1nc(C)co1 + hydrogen, [H][H] -> C#Cc1ncco1 + methane, C
Broken: C-C in C#Cc1nc(C)co1 468, H-H in hydrogen, [H][H] 435
Formed: C-H in C#Cc1ncco1 499, C-H in methane, C 438
ΔH = 903 - 937 = -34 kJ/mol

C#Cc1nc(C=O)co1 + bromine, BrBr -> C#Cc1nc(Br)co1 + O=CBr
Broken: C-C in C#Cc1nc(C=O)co1 436, Br-Br in bromine, BrBr 192
Formed: C-Br in C#Cc1nc(Br)co1 356, C-Br in O=CBr 283
ΔH = 628 - 639 = -11 kJ/mol

C#Cc1nc(Cl)co1 + chlorine, ClCl -> hydrogen chloride, Cl + C#Cc1nc(Cl)c(Cl)o1
Broken: H-C in C#Cc1nc(Cl)co1 515, Cl-Cl in chlorine, ClCl 242
Formed: H-Cl in hydrogen chloride, Cl 431, C-Cl in C#Cc1nc(Cl)c(Cl)o1 428
ΔH = 757 - 859 = -102 kJ/mol